Bond dissociation enthalpies, computed (gas phase, 298.15 K, ±2 kJ/mol)

NC(=O)c1ccc2cccc(CO)c2c1:

bond: radicals formed, bond dissociation enthalpy (kJ/mol)
C-O: [CH2]c1cccc2ccc(C(N)=O)cc12 + [OH], 340
C-H: NC(=O)c1ccc2cccc([CH]O)c2c1 + [H], 349
C-N: [NH2] + O=[C]c1ccc2cccc(CO)c2c1, 412
C-C: NC(=O)c1ccc2ccc[c]c2c1 + [CH2]O, 420
C-C: N[C]=O + OCc1cccc2cc[c]cc12, 425
O-H: NC(=O)c1ccc2cccc(C[O])c2c1 + [H], 445
C-H: NC(=O)c1[c]c2c(CO)cccc2cc1 + [H], 464
N-H: [NH]C(=O)c1ccc2cccc(CO)c2c1 + [H], 464
C-H: NC(=O)c1[c]cc2cccc(CO)c2c1 + [H], 470
C-H: NC(=O)c1ccc2cc[c]c(CO)c2c1 + [H], 472
C-H: NC(=O)c1ccc2c[c]cc(CO)c2c1 + [H], 472
C-H: NC(=O)c1c[c]c2cccc(CO)c2c1 + [H], 473
C-H: NC(=O)c1ccc2[c]ccc(CO)c2c1 + [H], 474

NC(=O)c1ccc2cccc(Cl)c2c1:

C-Cl: NC(=O)c1ccc2ccc[c]c2c1 + [Cl], 407
C-N: [NH2] + O=[C]c1ccc2cccc(Cl)c2c1, 412
C-C: N[C]=O + Clc1cccc2cc[c]cc12, 423
N-H: [NH]C(=O)c1ccc2cccc(Cl)c2c1 + [H], 463
C-H: NC(=O)c1[c]c2c(Cl)cccc2cc1 + [H], 466
C-H: NC(=O)c1[c]cc2cccc(Cl)c2c1 + [H], 469
C-H: NC(=O)c1ccc2c[c]cc(Cl)c2c1 + [H], 473
C-H: NC(=O)c1c[c]c2cccc(Cl)c2c1 + [H], 474
C-H: NC(=O)c1ccc2[c]ccc(Cl)c2c1 + [H], 476
C-H: NC(=O)c1ccc2cc[c]c(Cl)c2c1 + [H], 479

NC(=O)c1ccc2cccc(F)c2c1:

C-N: [NH2] + O=[C]c1ccc2cccc(F)c2c1, 411
C-C: N[C]=O + Fc1cccc2cc[c]cc12, 423
N-H: [NH]C(=O)c1ccc2cccc(F)c2c1 + [H], 463
C-H: NC(=O)c1[c]cc2cccc(F)c2c1 + [H], 468
C-H: NC(=O)c1[c]c2c(F)cccc2cc1 + [H], 469
C-H: NC(=O)c1ccc2c[c]cc(F)c2c1 + [H], 474
C-H: NC(=O)c1c[c]c2cccc(F)c2c1 + [H], 475
C-H: NC(=O)c1ccc2[c]ccc(F)c2c1 + [H], 478
C-H: NC(=O)c1ccc2cc[c]c(F)c2c1 + [H], 484
C-F: NC(=O)c1ccc2ccc[c]c2c1 + [F], 530